## Geometry of C[C@H]1c2c(Nc3cnsc3)ccnc2[C@H]1[Si](C)(C)CC#N, C15H18N4SSi (calculated, gas phase, Å, at the energy minimum)

39
C[C@H]1c2c(Nc3cnsc3)ccnc2[C@H]1[Si](C)(C)CC#N C15H18N4SSi
C 1.26 -0.61 -0.06
N -0.09 -2.07 1.67
H -1.52 -1.82 -1.13
C -1.20 3.03 1.95
C 1.18 -4.25 -2.27
H 1.76 -1.67 -3.93
H 0.89 -3.65 -0.29
H 0.88 1.78 -1.80
H 2.50 -3.35 -0.94
S -0.86 5.31 0.99
H -1.45 -2.67 3.10
C 1.43 -3.33 -1.18
C 0.79 0.89 0.17
H 1.61 1.48 0.58
H 2.95 -0.93 -2.85
C -0.14 0.34 1.25
N 0.95 -4.93 -3.18
H -0.70 1.10 -1.39
C -1.91 4.03 1.35
C -0.93 -1.65 -2.03
C 1.88 -0.99 -3.09
C -1.15 0.59 2.16
H 0.93 2.79 2.53
C -1.07 -1.82 2.56
C 0.16 1.64 -0.99
H 1.56 0.00 -3.42
Si 0.89 -1.57 -1.63
H -1.29 -0.74 -2.51
C 0.17 3.40 2.07
H -1.12 -2.48 -2.72
N -1.72 1.82 2.42
H -2.57 1.83 2.95
C 0.31 -0.96 1.07
H 2.31 -0.76 0.19
H -2.39 -0.48 3.57
H -2.96 4.04 1.10
N 0.49 4.58 1.58
H -0.18 2.63 -0.67
C -1.61 -0.57 2.83

Rotational constants (GHz): 0.540, 0.146, 0.125